**Enthalpies of homolysis, calculated (isolated molecules, 298.15 K, some bonds left out, machine-learned potential, ±2 kJ/mol)**

NC(=O)c1c[nH]c(CO)n1

bond	radicals formed	enthalpy of homolysis (kJ/mol)
C-N	[NH2] + O=[C]c1c[nH]c(CO)n1	429.6
C-C	N[C]=O + OCc1n[c]c[nH]1	463.1
C-C	NC(=O)c1c[nH][c]n1 + [CH2]O	445.6
C-O	[CH2]c1nc(C(N)=O)c[nH]1 + [OH]	343.1
C-H	NC(=O)c1[c][nH]c(CO)n1 + [H]	510.8
N-H	NC(=O)C1=C[N]C(CO)=N1 + [H]	401.5
C-H	NC(=O)c1c[nH]c([CH]O)n1 + [H]	354.2
O-H	NC(=O)c1c[nH]c(C[O])n1 + [H]	439.9

CS(=O)(=O)C=CC=NC(F)F

bond	radicals formed	enthalpy of homolysis (kJ/mol)
C-S	[CH3] + O=[S](=O)C=CC=NC(F)F	303.4
C-S	C[S](=O)=O + [CH]=CC=NC(F)F	331.3
C-C	[CH]=CS(C)(=O)=O + [CH]=NC(F)F	439.5
C-N	CS(=O)(=O)C=CC=[N] + F[CH]F	356.0
C-F	CS(=O)(=O)C=CC=N[CH]F + [F]	408.8
C-H	[CH2]S(=O)(=O)C=CC=NC(F)F + [H]	436.0
C-H	CS(=O)(=O)[C]=CC=NC(F)F + [H]	468.9
C-H	CS(=O)(=O)C=[C]C=NC(F)F + [H]	444.4
C-H	CS(=O)(=O)C=C[C]=NC(F)F + [H]	423.7
C-H	CS(=O)(=O)C=CC=N[C](F)F + [H]	341.2

CC(=O)CC=CC(O)Cc1ccccc1

bond	radicals formed	enthalpy of homolysis (kJ/mol)
C-C	[CH3] + O=[C]CC=CC(O)Cc1ccccc1	357.2
C-C	C[C]=O + [CH2]C=CC(O)Cc1ccccc1	292.4
C-C	[CH2]C(C)=O + [CH]=CC(O)Cc1ccccc1	403.9
C-C	[CH]=CCC(C)=O + O[CH]Cc1ccccc1	414.2
C-O	CC(=O)CC=C[CH]Cc1ccccc1 + [OH]	349.2
C-C	CC(=O)CC=C[CH]O + [CH2]c1ccccc1	244.4
C-C	[CH2]C(O)C=CCC(C)=O + [c]1ccccc1	439.6
C-H	[CH2]C(=O)CC=CC(O)Cc1ccccc1 + [H]	402.7
C-H	CC(=O)[CH]C=CC(O)Cc1ccccc1 + [H]	344.0
C-H	CC(=O)C[C]=CC(O)Cc1ccccc1 + [H]	447.5
C-H	CC(=O)CC=[C]C(O)Cc1ccccc1 + [H]	451.8
C-H	CC(=O)CC=C[C](O)Cc1ccccc1 + [H]	328.1
O-H	CC(=O)CC=CC([O])Cc1ccccc1 + [H]	449.0
C-H	CC(=O)CC=CC(O)[CH]c1ccccc1 + [H]	387.2
C-H	CC(=O)CC=CC(O)Cc1[c]cccc1 + [H]	473.8
C-H	CC(=O)CC=CC(O)Cc1c[c]ccc1 + [H]	470.2
C-H	CC(=O)CC=CC(O)Cc1cc[c]cc1 + [H]	471.4

CC(C)(C)C=CO[Si](C)(C)C

bond	radicals formed	enthalpy of homolysis (kJ/mol)
C-C	[CH3] + C[C](C)C=CO[Si](C)(C)C	303.0
C-C	C[C](C)C + [CH]=CO[Si](C)(C)C	409.6
C-O	[CH]=CC(C)(C)C + C[Si](C)(C)[O]	456.1
O-Si	CC(C)(C)C=C[O] + C[Si](C)C	405.9
C-Si	C[Si](C)OC=CC(C)(C)C + [CH3]	392.5
C-H	[CH2]C(C)(C)C=CO[Si](C)(C)C + [H]	429.3
C-H	CC(C)(C)[C]=CO[Si](C)(C)C + [H]	454.3
C-H	CC(C)(C)C=[C]O[Si](C)(C)C + [H]	441.3
C-H	[CH2][Si](C)(C)OC=CC(C)(C)C + [H]	422.8

CC(=O)ON=CCC(=O)O

bond	radicals formed	enthalpy of homolysis (kJ/mol)
C-C	[CH3] + O=[C]ON=CCC(=O)O	388.5
C-O	C[C]=O + [O]N=CCC(=O)O	307.4
N-O	CC([O])=O + [N]=CCC(=O)O	215.2
C-C	[CH]=NOC(C)=O + [CH2]C(=O)O	387.9
C-C	[CH2]C=NOC(C)=O + O=[C]O	328.6
C-O	CC(=O)ON=CC[C]=O + [OH]	462.2
C-H	[CH2]C(=O)ON=CCC(=O)O + [H]	415.4
C-H	CC(=O)ON=[C]CC(=O)O + [H]	444.7
C-H	CC(=O)ON=C[CH]C(=O)O + [H]	357.8
O-H	CC(=O)ON=CCC([O])=O + [H]	466.4

CC(C)(C)c1ccc2cccc(S)c2c1

bond	radicals formed	enthalpy of homolysis (kJ/mol)
C-C	[CH3] + C[C](C)c1ccc2cccc(S)c2c1	314.4
C-C	C[C](C)C + Sc1cccc2cc[c]cc12	414.3
C-S	CC(C)(C)c1ccc2ccc[c]c2c1 + [SH]	367.4
C-H	[CH2]C(C)(C)c1ccc2cccc(S)c2c1 + [H]	426.9
C-H	CC(C)(C)c1[c]cc2cccc(S)c2c1 + [H]	466.4
C-H	CC(C)(C)c1c[c]c2cccc(S)c2c1 + [H]	471.8
C-H	CC(C)(C)c1ccc2[c]ccc(S)c2c1 + [H]	473.9
C-H	CC(C)(C)c1ccc2c[c]cc(S)c2c1 + [H]	472.2
C-H	CC(C)(C)c1ccc2cc[c]c(S)c2c1 + [H]	474.0
S-H	CC(C)(C)c1ccc2cccc([S])c2c1 + [H]	326.7
C-H	CC(C)(C)c1[c]c2c(S)cccc2cc1 + [H]	460.0

CC(C)(C)C(=O)C(=O)S

bond	radicals formed	enthalpy of homolysis (kJ/mol)
C-C	[CH3] + C[C](C)C(=O)C(=O)S	319.3
C-C	C[C](C)C + O=[C]C(=O)S	347.7
C-C	CC(C)(C)[C]=O + O=[C]S	289.0
C-S	CC(C)(C)C(=O)[C]=O + [SH]	302.8
C-H	[CH2]C(C)(C)C(=O)C(=O)S + [H]	422.9
S-H	CC(C)(C)C(=O)C(=O)[S] + [H]	368.9

CC(C)CCC(C)C=O

bond	radicals formed	enthalpy of homolysis (kJ/mol)
C-C	[CH3] + C[CH]CCC(C)C=O	367.7
C-C	C[CH]C + [CH2]CC(C)C=O	365.7
C-C	[CH2]C(C)C + [CH2]C(C)C=O	371.8
C-C	[CH2]CC(C)C + C[CH]C=O	327.0
C-C	CC(C)CC[CH]C=O + [CH3]	332.1
C-C	C[CH]CCC(C)C + [CH]=O	343.1
C-H	[CH2]C(C)CCC(C)C=O + [H]	425.8
C-H	C[C](C)CCC(C)C=O + [H]	403.9
C-H	CC(C)[CH]CC(C)C=O + [H]	415.0
C-H	CC([CH]CC(C)C)C=O + [H]	409.5
C-H	C[C](C=O)CCC(C)C + [H]	357.8
C-H	[CH2]C(C=O)CCC(C)C + [H]	424.9
C-H	CC(C)CCC(C)[C]=O + [H]	372.8